## Vibrations, computed (isolated molecules, harmonic)

### OC[C@@H]1OC[C@@H](Br)C[C@H]1Br, C6H10Br2O2

Harmonic vibrations (cm^-1): 71, 93, 110, 136, 166, 222, 233, 275, 306, 390, 417, 430, 472, 475, 566, 702, 828, 843, 892, 938, 999, 1047, 1050, 1098, 1128, 1129, 1151, 1158, 1180, 1206, 1222, 1252, 1301, 1312, 1330, 1359, 1376, 1386, 1399, 1406, 1450, 1493, 1507, 1508, 3002, 3015, 3016, 3053, 3097, 3108, 3124, 3136, 3137, 3821
Zero-point energy: 421.8 kJ/mol
Entropy at 298.15 K (vibrations below 60 cm^-1 counted as 60): 439.7 J/(mol K)
Rotational constants (GHz): 0.922, 0.326, 0.246

### OC[C@@H]1OC[C@H](Br)C[C@@H]1Br, C6H10Br2O2

Harmonic vibrations (cm^-1): 54, 81, 110, 127, 184, 206, 243, 333, 351, 373, 404, 493, 510, 549, 575, 665, 828, 841, 892, 900, 956, 1003, 1025, 1086, 1103, 1123, 1142, 1162, 1210, 1231, 1245, 1264, 1303, 1315, 1327, 1360, 1373, 1390, 1400, 1419, 1441, 1468, 1494, 1503, 2954, 2971, 3010, 3058, 3105, 3109, 3117, 3118, 3133, 3827
Zero-point energy: 421.5 kJ/mol
Entropy at 298.15 K (vibrations below 60 cm^-1 counted as 60): 435.4 J/(mol K)
Rotational constants (GHz): 0.882, 0.514, 0.381

### OC[C@@H]1OC[C@H](Br)C[C@H]1Br, C6H10Br2O2

Harmonic vibrations (cm^-1): 51, 75, 96, 167, 191, 206, 272, 329, 352, 366, 407, 438, 476, 550, 624, 728, 836, 855, 874, 921, 932, 1002, 1028, 1062, 1094, 1131, 1152, 1162, 1196, 1212, 1228, 1257, 1296, 1309, 1338, 1358, 1370, 1386, 1404, 1416, 1440, 1482, 1497, 1506, 2978, 2992, 3031, 3035, 3114, 3117, 3128, 3132, 3138, 3811
Zero-point energy: 422.0 kJ/mol
Entropy at 298.15 K (vibrations below 60 cm^-1 counted as 60): 435.6 J/(mol K)
Rotational constants (GHz): 0.994, 0.389, 0.336

### CS(=O)(=O)/C=N\CN, C3H8N2O2S

Harmonic vibrations (cm^-1): 63, 102, 165, 180, 214, 270, 321, 338, 380, 430, 463, 566, 587, 732, 780, 850, 883, 943, 956, 972, 978, 1150, 1172, 1254, 1322, 1351, 1379, 1391, 1398, 1457, 1460, 1521, 1663, 1678, 3058, 3076, 3122, 3130, 3164, 3177, 3514, 3607
Zero-point energy: 330.3 kJ/mol
Entropy at 298.15 K (vibrations below 60 cm^-1 counted as 60): 390.1 J/(mol K)
Rotational constants (GHz): 3.205, 1.208, 1.155

### COCCCCBr, C5H11BrO

Harmonic vibrations (cm^-1): 33, 88, 100, 153, 220, 269, 281, 342, 421, 550, 596, 744, 830, 898, 959, 988, 1053, 1078, 1123, 1164, 1173, 1186, 1208, 1248, 1269, 1294, 1332, 1388, 1399, 1430, 1476, 1482, 1486, 1491, 1500, 1515, 1538, 2980, 2993, 3014, 3045, 3048, 3055, 3091, 3102, 3109, 3139, 3171
Zero-point energy: 413.0 kJ/mol
Entropy at 298.15 K (vibrations below 60 cm^-1 counted as 60): 396.4 J/(mol K)
Rotational constants (GHz): 3.717, 0.678, 0.652

### CCC(=O)c1cccc(N)c1, C9H11NO

Harmonic vibrations (cm^-1): 37, 86, 147, 150, 217, 226, 274, 292, 319, 397, 420, 487, 503, 546, 595, 641, 654, 698, 741, 784, 825, 877, 900, 916, 986, 1002, 1013, 1043, 1094, 1096, 1112, 1138, 1188, 1214, 1288, 1311, 1339, 1354, 1388, 1422, 1468, 1496, 1500, 1508, 1530, 1638, 1651, 1670, 1743, 3036, 3056, 3073, 3133, 3139, 3174, 3189, 3195, 3215, 3571, 3674
Zero-point energy: 480.8 kJ/mol
Entropy at 298.15 K (vibrations below 60 cm^-1 counted as 60): 419.8 J/(mol K)
Rotational constants (GHz): 2.584, 0.633, 0.512